**Computed isomers of C6H6O5 (isolated molecules, 298.15 K, from a machine-learned potential, ±0.2 kcal/mol)**

isomer: ΔH relative to the lowest isomer listed (kcal/mol)
- O=C[C@@H]1C[C@@H](C(=O)O)OC1=O: 0.0
- O=C[C@@H]1C[C@H](C(=O)O)OC1=O: 0.0